Calculated conformers of CC(=O)OCC(=O)OCCCO (isolated molecules, atoms numbered as in the SMILES, hydrogens last, machine-learned potential, ±0.4 kJ/mol)

conformer: shape | energy above the lowest (kJ/mol)
- 1: C1-C2-O4-C5 176°; C2-O4-C5-C6 -72°; O4-C5-C6-O7 -8°; C5-C6-O8-C9 -179°; C6-O8-C9-C10 -96°; hydrogen bond O12-H···O7 2.00 Å | 0.0
- 2: C1-C2-O4-C5 -175°; C2-O4-C5-C6 69°; O4-C5-C6-O7 14°; C5-C6-O8-C9 180°; C6-O8-C9-C10 -80° | 8.4
- 3: C1-C2-O4-C5 -175°; C2-O4-C5-C6 73°; O4-C5-C6-O7 6°; C5-C6-O8-C9 180°; C6-O8-C9-C10 83° | 11.6
- 4: C1-C2-O4-C5 173°; C2-O4-C5-C6 -72°; O4-C5-C6-O7 -8°; C5-C6-O8-C9 180°; C6-O8-C9-C10 176° | 11.7
- 5: C1-C2-O4-C5 175°; C2-O4-C5-C6 -70°; O4-C5-C6-O7 -10°; C5-C6-O8-C9 180°; C6-O8-C9-C10 -178° | 11.8